Computed reaction thermochemistry (isolated molecules, 298.15 K, machine-learned potential, ±0.8 kcal/mol)

reaction	type	heat of reaction (kcal/mol)
CSc1cc2ccc(O)c(Cl)c2o1 + hydrogen chloride, Cl -> CSc1cc2ccc(O)cc2o1 + chlorine, ClCl	reverse of the chlorination of the aromatic ring	28.9
CS(=O)c1cc2ccc(O)cc2o1 + water, O -> CSc1cc2ccc(O)cc2o1 + hydrogen peroxide, OO	reverse of the oxidation of the sulfur atom with hydrogen peroxide	47.3
CC(=O)Nc1cccc(C(O)(C#N)CC(=O)O)c1 -> CC(=O)Nc1cccc(C(=O)CC(=O)O)c1 + hydrogen cyanide, C#N	reverse of the addition of hydrogen cyanide to the carbonyl group	10.2
CC(=O)Nc1cc(C(=O)CC(=O)O)cc([N+](=O)[O-])c1 + water, O -> CC(=O)Nc1cccc(C(=O)CC(=O)O)c1 + nitric acid, O[N+](=O)[O-]	reverse of the nitration of the aromatic ring with nitric acid	28.5